# Conformers (calculated, gas phase, atoms numbered as in the SMILES, hydrogens last, ±0.4 kJ/mol)

## C#C[C@H]1CCC[C@H](C)O1

| conformer | shape | ΔE (kJ/mol) |
| --- | --- | --- |
| 1 | C2 on C3 axial; C8 on C7 equatorial | 0.00 |
| 2 | C2 on C3 equatorial; C8 on C7 axial | 14.19 |
| 3 | differs in other angles | 20.62 |
| 4 | differs in other angles | 27.48 |

## CC(=O)NCOC(=O)C(N)N

| conformer | shape | ΔE (kJ/mol) |
| --- | --- | --- |
| 1 | C1-C2-N4-C5 -174°; C2-N4-C5-O6 88°; N4-C5-O6-C7 68°; C5-O6-C7-O8 1°; O6-C7-C9-N10 -180° | 0.00 |
| 2 | C1-C2-N4-C5 174°; C2-N4-C5-O6 -88°; N4-C5-O6-C7 -66°; C5-O6-C7-O8 -1°; O6-C7-C9-N10 -85° | 0.03 |
| 3 | C1-C2-N4-C5 -174°; C2-N4-C5-O6 89°; N4-C5-O6-C7 68°; C5-O6-C7-O8 -2°; O6-C7-C9-N10 -173° | 1.15 |
| 4 | C1-C2-N4-C5 174°; C2-N4-C5-O6 -86°; N4-C5-O6-C7 -68°; C5-O6-C7-O8 1°; O6-C7-C9-N10 -73° | 2.12 |
| 5 | C1-C2-N4-C5 177°; C2-N4-C5-O6 -80°; N4-C5-O6-C7 166°; C5-O6-C7-O8 6°; O6-C7-C9-N10 -149° | 9.40 |

## CC(=O)C(O)(O)Cc1ccc(C)cc1

| conformer | shape | ΔE (kJ/mol) |
| --- | --- | --- |
| 1 | C1-C2-C4-O5 -61°; C2-C4-O5-H18 -91°; C2-C4-O6-H19 2°; C2-C4-C7-C8 52°; C4-C7-C8-C9 -115°; hydrogen bond O6-H···O3 1.92 Å | 0.00 |
| 2 | C1-C2-C4-O5 -62°; C2-C4-O5-H18 -179°; C2-C4-O6-H19 16°; C2-C4-C7-C8 -176°; C4-C7-C8-C9 95°; hydrogen bond O6-H···O3 2.00 Å | 0.71 |
| 3 | C1-C2-C4-O5 32°; C2-C4-O5-H18 88°; C2-C4-O6-H19 20°; C2-C4-C7-C8 58°; C4-C7-C8-C9 -103°; hydrogen bond O6-H···O3 2.02 Å | 5.21 |

## F[C@H]1CC[C@H](NC[C@H]2NC[C@H]3CC[C@H]3CO2)C1

| conformer | shape | ΔE (kJ/mol) |
| --- | --- | --- |
| 1 | C4-C5-N6-C7 172°; C5-N6-C7-C8 -179°; N6-C7-C8-N9 -63° | 0.00 |
| 2 | C4-C5-N6-C7 172°; C5-N6-C7-C8 -170°; N6-C7-C8-N9 62° | 4.98 |
| 3 | C4-C5-N6-C7 -77°; C5-N6-C7-C8 170°; N6-C7-C8-N9 -62° | 6.52 |
| 4 | C4-C5-N6-C7 167°; C5-N6-C7-C8 90°; N6-C7-C8-N9 51°; hydrogen bond N9-H···N6 2.25 Å | 11.42 |
| 5 | C4-C5-N6-C7 179°; C5-N6-C7-C8 -170°; N6-C7-C8-N9 61° | 15.21 |

## F[C@H]1CC[C@H](NC[C@H]2NC[C@H]3CC[C@@H]3CO2)C1

| conformer | shape | ΔE (kJ/mol) |
| --- | --- | --- |
| 1 | C4-C5-N6-C7 69°; C5-N6-C7-C8 174°; N6-C7-C8-N9 179° | 0.00 |
| 2 | C4-C5-N6-C7 64°; C5-N6-C7-C8 -178°; N6-C7-C8-N9 62° | 2.30 |
| 3 | C4-C5-N6-C7 64°; C5-N6-C7-C8 177°; N6-C7-C8-N9 -62° | 2.85 |
| 4 | C4-C5-N6-C7 103°; C5-N6-C7-C8 -82°; N6-C7-C8-N9 -50°; hydrogen bond N9-H···N6 2.26 Å | 12.48 |
| 5 | C4-C5-N6-C7 59°; C5-N6-C7-C8 66°; N6-C7-C8-N9 -80° | 13.72 |

## F[C@H]1CC[C@H](NC[C@@H]2NC[C@@H]3CC[C@@H]3CO2)C1

| conformer | shape | ΔE (kJ/mol) |
| --- | --- | --- |
| 1 | C4-C5-N6-C7 171°; C5-N6-C7-C8 171°; N6-C7-C8-N9 -60° | 0.00 |
| 2 | C4-C5-N6-C7 72°; C5-N6-C7-C8 -172°; N6-C7-C8-N9 63° | 0.83 |
| 3 | C4-C5-N6-C7 70°; C5-N6-C7-C8 171°; N6-C7-C8-N9 -63° | 2.10 |
| 4 | C4-C5-N6-C7 169°; C5-N6-C7-C8 170°; N6-C7-C8-N9 -62° | 3.15 |
| 5 | C4-C5-N6-C7 175°; C5-N6-C7-C8 -84°; N6-C7-C8-N9 -59° | 5.85 |